Bond lengths and angles (computed, gas phase, atoms numbered as in the SMILES, hydrogens last):

**O=C(Cc1ccc([N+](=O)[O-])cc1)B(O)O**

bond: length (Å)
- O1=C2: 1.222
- C2-C3: 1.517
- C3-C4: 1.509
- C4:C5: 1.395
- C5:C6: 1.389
- C6:C7: 1.385
- C7-N8: 1.468
- N8=O9: 1.222
- N8-O10: 1.222
- C7:C11: 1.387
- C11:C12: 1.387
- C2-B13: 1.608
- B13-O14: 1.354
- B13-O15: 1.348
- C12:C4: 1.397

angle: value (degrees)
- O1-C2-C3: 121.0
- O1-C2-B13: 117.5
- C3-C2-B13: 121.5
- C2-C3-C4: 108.4
- C3-C4-C5: 121.0
- C3-C4-C12: 119.6
- C5-C4-C12: 119.3
- C4-C5-C6: 120.7
- C5-C6-C7: 118.5
- C6-C7-N8: 118.8
- C6-C7-C11: 122.3
- N8-C7-C11: 118.8
- C7-N8-O9: 117.6
- C7-N8-O10: 117.6

**O=C(Cc1ccccc1)CC1CC1**

bond: length (Å)
- O1=C2: 1.211
- C2-C3: 1.518
- C3-C4: 1.509
- C4:C5: 1.393
- C5:C6: 1.392
- C6:C7: 1.390
- C7:C8: 1.392
- C8:C9: 1.389
- C2-C10: 1.517
- C10-C11: 1.507
- C11-C12: 1.502
- C12-C13: 1.506
- C9:C4: 1.396
- C13-C11: 1.500

angle: value (degrees)
- O1-C2-C3: 121.5
- O1-C2-C10: 121.2
- C3-C2-C10: 117.2
- C2-C3-C4: 109.1
- C3-C4-C5: 121.5
- C3-C4-C9: 119.5
- C5-C4-C9: 118.9
- C4-C5-C6: 120.6
- C5-C6-C7: 120.0
- C6-C7-C8: 119.7
- C7-C8-C9: 120.1
- C8-C9-C4: 120.6
- C2-C10-C11: 111.4
- C10-C11-C12: 118.9